Distorted molecules, calculated positions (bohr) and forces (hartree/bohr, ±0.00018). Atoms in the order of the SMILES, hydrogens last

COC(=O)CCC(=O)[C@H]1CO1:

Energy above the relaxed shape: 0.3435 hartree

atom x y z Fx Fy Fz
C1 -0.457 6.593 -3.233 0.1350 0.0272 -0.0180
O2 -1.011 5.250 -1.173 -0.0270 0.0385 0.0518
C3 -1.103 2.920 -1.390 -0.0322 -0.2032 -0.0303
O4 -0.760 1.318 -3.323 -0.0085 0.1084 0.0778
C5 -2.281 1.387 1.287 0.1528 -0.0273 -0.1299
C6 -0.914 -1.384 0.953 -0.5715 0.0700 -0.0172
C7 1.240 -1.685 1.014 0.4277 -0.1200 0.0208
O8 2.663 0.014 1.109 0.0848 0.0825 0.0085
C9 2.412 -4.297 0.768 0.0312 0.0252 0.0597
C10 1.944 -6.467 2.719 -0.0585 0.0612 0.1042
O11 0.880 -6.203 0.513 -0.0862 -0.0853 -0.1095
H12 -1.464 6.304 -4.745 -0.0728 -0.0279 -0.0761
H13 -0.454 8.647 -3.023 0.0091 -0.0080 0.0170
H14 1.492 5.646 -3.899 -0.0312 0.0391 0.0090
H15 -1.170 2.179 2.575 0.0162 0.0427 0.0741
H16 -4.065 1.225 0.862 -0.1000 -0.0006 0.0020
H17 -2.451 -2.103 2.218 0.0308 -0.0275 0.0062
H18 -1.706 -2.304 -0.786 0.0055 0.0089 0.0057
H19 4.272 -4.717 0.230 0.0270 0.0195 -0.0259
H20 3.204 -8.053 3.104 -0.0023 0.0072 0.0011
H21 0.093 -5.738 4.309 0.0700 -0.0306 -0.0311

Bond to hydrogen, length, relaxed length, force on H away from its neighbour:
C1–H12 1.839 2.054 0.1068
C1–H13 2.065 2.049 -0.0062
C1–H14 2.267 2.052 -0.0458
C5–H15 1.876 2.055 0.0785
C5–H16 1.841 2.062 0.0965
C6–H17 2.116 2.063 -0.0093
C6–H18 2.121 2.062 -0.0106
C9–H19 1.981 2.048 0.0282
C10–H20 2.062 2.045 -0.0067
C10–H21 2.547 2.048 -0.0791

OB(O)C(=S)COc1ccccc1:

Energy above the relaxed shape: 0.0436 hartree

atom x y z Fx Fy Fz
O1 -2.345 5.319 -5.868 -0.0282 0.0022 0.0237
B2 -2.549 4.683 -3.378 -0.0115 0.0286 0.0173
O3 -4.577 5.640 -1.890 0.0238 -0.0153 -0.0291
C4 -0.250 3.260 -1.897 -0.0724 0.0317 -0.0002
S5 2.029 2.278 -3.478 0.0466 -0.0198 -0.0263
C6 -0.648 2.994 0.849 -0.0233 -0.0305 0.0015
O7 1.289 1.707 2.002 0.0178 -0.0445 0.0231
C8 1.332 -0.956 1.949 -0.0501 0.0209 -0.0430
C9 -0.521 -2.411 0.558 0.0370 -0.0104 0.0320
C10 -0.308 -5.111 0.551 -0.0592 0.0972 -0.0369
C11 1.624 -6.091 1.710 0.0374 -0.1091 0.0332
C12 3.337 -4.756 3.033 0.0794 0.0106 0.0381
C13 3.296 -2.116 3.130 -0.0116 -0.0360 -0.0063
H14 -0.882 4.608 -6.581 0.0226 -0.0107 -0.0096
H15 -5.775 6.587 -2.907 0.0080 -0.0058 0.0045
H16 -2.624 2.196 1.202 0.0242 0.0040 -0.0042
H17 -0.661 4.727 1.818 -0.0036 0.0318 0.0041
H18 -2.056 -1.542 -0.370 -0.0124 0.0095 -0.0088
H19 -1.748 -6.039 -0.486 -0.0062 -0.0166 -0.0047
H20 1.769 -8.207 1.843 0.0009 0.0228 -0.0056
H21 5.081 -5.795 3.964 -0.0420 0.0224 -0.0191
H22 4.685 -1.063 4.026 0.0228 0.0169 0.0165

Bond to hydrogen, length, relaxed length, force on H away from its neighbour:
O1–H14 1.776 1.825 0.0268
O3–H15 1.835 1.814 -0.0107
C6–H16 2.160 2.068 -0.0243
C6–H17 1.986 2.063 0.0298
C9–H18 1.993 2.042 0.0178
C10–H19 2.003 2.042 0.0146
C11–H20 2.125 2.041 -0.0230
C12–H21 2.233 2.044 -0.0512
C13–H22 1.960 2.041 0.0328

O=CC[C@H]([SiH3])C[C@@H]1CO1:

Energy above the relaxed shape: 0.0573 hartree

atom x y z Fx Fy Fz
O1 -0.172 -0.917 -4.517 0.0077 -0.0490 -0.0233
C2 -0.659 1.194 -3.973 0.0141 0.0188 0.0489
C3 0.652 2.297 -1.577 -0.0995 0.1128 -0.0710
C4 1.785 0.636 0.063 0.0629 -0.0852 0.0686
Si5 4.438 -1.465 -1.463 -0.0253 0.0244 0.0110
C6 -0.009 -1.082 1.662 0.0111 -0.0686 -0.0951
C7 -2.003 0.249 2.831 -0.0747 -0.0002 0.0215
C8 -4.544 -0.877 3.291 -0.0076 -0.0019 -0.0230
O9 -4.273 1.129 1.431 0.0272 -0.0156 0.0083
H10 -2.048 2.224 -5.051 -0.0060 0.0164 -0.0040
H11 1.953 3.769 -2.403 -0.0093 -0.0103 0.0125
H12 -1.039 3.471 -0.552 0.0395 -0.0205 -0.0245
H13 2.774 1.744 1.481 0.0080 0.0040 0.0026
H14 6.435 -1.569 0.406 0.0104 -0.0033 0.0058
H15 3.539 -3.910 -2.147 -0.0047 -0.0190 -0.0002
H16 5.260 -0.244 -3.754 0.0082 0.0075 -0.0096
H17 1.023 -2.376 2.979 -0.0073 0.0155 -0.0083
H18 -0.997 -2.489 0.081 0.0240 0.0293 0.0409
H19 -1.390 1.525 4.204 0.0034 0.0269 0.0214
H20 -5.703 -0.210 4.847 0.0047 -0.0068 0.0032
H21 -5.118 -2.752 2.417 0.0131 0.0247 0.0145

Bond to hydrogen, length, relaxed length, force on H away from its neighbour:
C2–H10 2.038 2.083 0.0145
C3–H11 2.131 2.072 -0.0176
C3–H12 2.300 2.063 -0.0504
C4–H13 2.053 2.070 0.0078
Si5–H14 2.737 2.802 0.0117
Si5–H15 2.693 2.782 0.0189
Si5–H16 2.723 2.791 0.0139
C6–H17 2.115 2.067 -0.0182
C6–H18 2.336 2.062 -0.0555
C7–H19 1.972 2.053 0.0334
C8–H20 2.052 2.046 -0.0024
C8–H21 2.147 2.045 -0.0310

O=C1NC(=O)[C@H](CO)[C@H]1[C@@H]1CO1:

Energy above the relaxed shape: 0.0086 hartree

atom x y z Fx Fy Fz
O1 0.669 -5.075 0.609 0.0027 -0.0005 0.0012
C2 0.218 -2.888 1.044 -0.0134 0.0008 -0.0099
N3 -0.209 -1.912 3.433 0.0017 0.0019 -0.0011
C4 -0.753 0.636 3.475 -0.0004 -0.0011 -0.0010
O5 -1.455 1.810 5.301 0.0003 -0.0002 -0.0003
C6 -0.358 1.643 0.822 -0.0116 -0.0060 -0.0095
C7 -2.477 3.440 0.101 0.0009 0.0028 0.0025
O8 -4.867 2.246 0.263 -0.0003 -0.0004 0.0001
C9 -0.262 -0.759 -0.909 0.0957 0.0182 0.0534
C10 1.965 -0.482 -2.746 -0.0135 -0.0026 -0.0016
C11 3.770 -2.470 -3.383 -0.0002 0.0002 -0.0016
O12 4.461 -0.430 -1.724 -0.0066 -0.0002 0.0038
H13 -0.277 -3.013 4.987 0.0010 0.0002 -0.0004
H14 1.441 2.662 0.836 0.0004 -0.0032 -0.0028
H15 -2.249 4.036 -1.855 0.0001 0.0001 0.0000
H16 -2.398 5.112 1.304 -0.0007 0.0004 -0.0003
H17 -5.359 2.233 2.009 -0.0001 0.0001 0.0000
H18 -1.913 -1.082 -1.797 -0.0581 -0.0105 -0.0318
H19 1.622 0.973 -4.153 0.0015 0.0000 -0.0005
H20 3.606 -4.293 -2.480 0.0001 0.0002 0.0000
H21 4.682 -2.410 -5.211 0.0004 -0.0002 0.0000

Bond to hydrogen, length, relaxed length, force on H away from its neighbour:
N3–H13 1.906 1.906 -0.0005
C6–H14 2.068 2.068 -0.0012
C7–H15 2.057 2.057 0.0000
C7–H16 2.061 2.061 0.0001
O8–H17 1.814 1.814 0.0000
C9–H18 1.902 2.066 0.0671
C10–H19 2.053 2.053 0.0001
C11–H20 2.041 2.041 -0.0002
C11–H21 2.044 2.044 0.0002